Bonds broken and formed, computed (gas phase, 298.15 K, bond dissociation enthalpies in kJ/mol, ±2 kJ/mol)

O=C(O)C(NC1CCC1)C1CO1 + hydrogen, [H][H] → ethylene oxide, C1CO1 + O=C(O)CNC1CCC1
Broken: C-C in O=C(O)C(NC1CCC1)C1CO1 321.2, H-H in hydrogen, [H][H] 435.4
Formed: C-H in ethylene oxide, C1CO1 434.8, C-H in O=C(O)CNC1CCC1 332.9
ΔH = 756.6 - 767.7 = -11.1 kJ/mol